Computed conformers (isolated molecules, atoms numbered as in the SMILES, hydrogens last, from a machine-learned potential, ±0.4 kJ/mol)

OB(O)[C@@H]1C[C@@H](O)C[C@H]1COc1ccccn1

conformer  shape                                                                                            relative energy (kJ/mol)
1          H18-O1-B2-O3 -1°; O1-B2-O3-H19 -179°; O1-B2-C4-C5 150°; C5-C6-O7-H24 81°; C8-C9-C10-O11 58°      0.00
2          H18-O1-B2-O3 -179°; O1-B2-O3-H19 -180°; O1-B2-C4-C5 169°; C5-C6-O7-H24 177°; C8-C9-C10-O11 180°  3.37
3          H18-O1-B2-O3 -2°; O1-B2-O3-H19 177°; O1-B2-C4-C5 55°; C5-C6-O7-H24 -63°; C8-C9-C10-O11 177°      5.04
4          H18-O1-B2-O3 -4°; O1-B2-O3-H19 0°; O1-B2-C4-C5 70°; C5-C6-O7-H24 175°; C8-C9-C10-O11 176°        20.64
5          H18-O1-B2-O3 15°; O1-B2-O3-H19 -7°; O1-B2-C4-C5 -128°; C5-C6-O7-H24 52°; C8-C9-C10-O11 -179°     32.18

OB(O)[C@@H]1C[C@H](O)C[C@@H]1COc1ccccn1

conformer  shape                                                                                                                             relative energy (kJ/mol)
1          H18-O1-B2-O3 0°; O1-B2-O3-H19 174°; O1-B2-C4-C5 7°; C5-C6-O7-H24 -44°; C8-C9-C10-O11 -164°; hydrogen bond O7-H···O1 2.02 Å        0.00
2          H18-O1-B2-O3 0°; O1-B2-O3-H19 174°; O1-B2-C4-C5 11°; C5-C6-O7-H24 -44°; C8-C9-C10-O11 -172°; hydrogen bond O7-H···O1 2.00 Å       2.10
3          H18-O1-B2-O3 -177°; O1-B2-O3-H19 179°; O1-B2-C4-C5 -146°; C5-C6-O7-H24 -172°; C8-C9-C10-O11 -60°; hydrogen bond O3-H···O7 1.84 Å  7.48
4          H18-O1-B2-O3 -13°; O1-B2-O3-H19 18°; O1-B2-C4-C5 18°; C5-C6-O7-H24 175°; C8-C9-C10-O11 -179°                                      26.94

OB(O)[C@@H]1C[C@H](O)C[C@H]1COc1ccccn1

conformer  shape                                                                                         relative energy (kJ/mol)
1          H18-O1-B2-O3 177°; O1-B2-O3-H19 -2°; O1-B2-C4-C5 -123°; C5-C6-O7-H24 63°; C8-C9-C10-O11 176°  0.00
2          H18-O1-B2-O3 178°; O1-B2-O3-H19 179°; O1-B2-C4-C5 92°; C5-C6-O7-H24 179°; C8-C9-C10-O11 61°   8.67
3          H18-O1-B2-O3 1°; O1-B2-O3-H19 -3°; O1-B2-C4-C5 -109°; C5-C6-O7-H24 179°; C8-C9-C10-O11 171°   11.15
4          H18-O1-B2-O3 180°; O1-B2-O3-H19 179°; O1-B2-C4-C5 83°; C5-C6-O7-H24 69°; C8-C9-C10-O11 56°    15.02
5          H18-O1-B2-O3 17°; O1-B2-O3-H19 -7°; O1-B2-C4-C5 -128°; C5-C6-O7-H24 -46°; C8-C9-C10-O11 180°  21.48

CP(C)[C@@H]1CS[C@@H](CN)N[C@@]1(O)[C@@H](O)NO

conformer  shape                                                                                                                                                                                                                                                      relative energy (kJ/mol)
1          C1-P2-C4-C5 -65°; S6-C7-C8-N9 -52°; C7-C8-N9-H29 -65°; N10-C11-O12-H32 71°; N10-C11-C13-O14 -55°; P2 on C4 equatorial; C8 on C7 equatorial; O12 on C11 axial; C13 on C11 equatorial; hydrogen bond O12-H···O14 2.25 Å; hydrogen bond O14-H···N10 2.11 Å    0.00
2          C1-P2-C4-C5 -69°; S6-C7-C8-N9 -65°; C7-C8-N9-H29 -178°; N10-C11-O12-H32 80°; N10-C11-C13-O14 -148°; P2 on C4 equatorial; C8 on C7 equatorial; O12 on C11 axial; C13 on C11 equatorial; hydrogen bond O12-H···O16 2.22 Å; hydrogen bond O16-H···N10 2.19 Å  1.21
3          C1-P2-C4-C5 -174°; S6-C7-C8-N9 64°; C7-C8-N9-H29 -78°; N10-C11-O12-H32 -81°; N10-C11-C13-O14 -37°; hydrogen bond O14-H···N10 1.94 Å; hydrogen bond O16-H···O14 2.22 Å                                                                                      6.45
4          C1-P2-C4-C5 92°; S6-C7-C8-N9 -172°; C7-C8-N9-H29 65°; N10-C11-O12-H32 63°; N10-C11-C13-O14 -52°; P2 on C4 equatorial; C8 on C7 equatorial; O12 on C11 axial; C13 on C11 equatorial; hydrogen bond N10-H···O16 2.11 Å; hydrogen bond O14-H···N10 2.13 Å     8.09
5          C1-P2-C4-C5 39°; S6-C7-C8-N9 65°; C7-C8-N9-H29 -74°; N10-C11-O12-H32 78°; N10-C11-C13-O14 -58°; hydrogen bond O12-H···O14 2.19 Å; hydrogen bond O14-H···N10 2.12 Å                                                                                         10.46